Vibrations of CCc1c[nH]c(S)n1, C5H8N2S, calculated (isolated molecules, harmonic)

Vibrational wavenumbers, cm⁻¹: 60, 66, 123, 181, 229, 265, 363, 417, 466, 479, 649, 678, 718, 743, 795, 904, 964, 990, 1022, 1077, 1100, 1105, 1217, 1278, 1292, 1359, 1369, 1411, 1471, 1487, 1504, 1512, 1522, 1620, 2728, 3042, 3044, 3086, 3118, 3132, 3280, 3680
Zero-point energy: 332 kJ/mol
Entropy at 298.15 K (vibrations below 60 cm^-1 counted as 60): 388.4 J/(mol K)
Rotational constants (GHz): 4.113, 0.976, 0.826